**Geometry and vibrations of CC[C@H]1C[C@@H](SC)[C@H]1NC, C8H17NS (calculated, isolated molecules, Å, at the energy minimum)**

Harmonic vibrations (cm^-1): 53, 71, 114, 124, 144, 167, 181, 187, 221, 237, 297, 315, 356, 394, 454, 577, 632, 729, 742, 778, 801, 852, 921, 934, 956, 970, 977, 994, 1017, 1053, 1089, 1096, 1141, 1158, 1164, 1189, 1210, 1238, 1251, 1267, 1282, 1296, 1307, 1346, 1358, 1380, 1403, 1415, 1462, 1476, 1481, 1487, 1491, 1501, 1503, 1508, 1514, 1527, 2963, 2964, 3026, 3032, 3035, 3039, 3062, 3066, 3077, 3079, 3107, 3113, 3122, 3124, 3132, 3145, 3502
Zero-point energy: 152.1 kcal/mol
Entropy at 298.15 K (vibrations below 60 cm^-1 counted as 60): 457.5 J/(mol K)
Rotational constants (GHz): 1.775, 0.693, 0.552

27
CC[C@H]1C[C@@H](SC)[C@H]1NC
C 1.960 2.631 1.045
C 0.620 1.918 0.920
C 0.600 0.969 -0.257
C 1.595 -0.217 -0.265
C 0.509 -1.034 -0.983
S 0.420 -2.791 -0.642
C -0.857 -3.234 -1.836
C -0.559 -0.062 -0.411
N -1.067 -0.522 0.859
C -2.269 0.174 1.280
H 1.970 3.312 1.895
H 2.770 1.914 1.182
H 2.180 3.212 0.148
H -0.179 2.657 0.809
H 0.410 1.350 1.828
H 0.699 1.525 -1.193
H 2.550 -0.100 -0.772
H 1.753 -0.587 0.748
H 0.583 -0.894 -2.062
H -1.052 -4.298 -1.725
H -1.776 -2.684 -1.640
H -0.521 -3.036 -2.851
H -1.363 0.221 -1.104
H -1.220 -1.522 0.816
H -3.064 0.162 0.521
H -2.037 1.216 1.497
H -2.653 -0.279 2.192